Conformers, computed (isolated molecules, atoms numbered as in the SMILES, hydrogens last, ±0.4 kJ/mol)

OB(O)c1cc(NCc2cccc(F)c2)cnn1

| conformer | shape | energy above the lowest (kJ/mol) |
| --- | --- | --- |
| 1 | H19-O1-B2-O3 0°; O1-B2-O3-H20 -180°; O1-B2-C4-C5 0°; C5-C6-N7-C8 12°; C6-N7-C8-C9 180°; hydrogen bond O3-H···N18 2.20 Å | 0.0 |
| 2 | H19-O1-B2-O3 0°; O1-B2-O3-H20 -180°; O1-B2-C4-C5 -1°; C5-C6-N7-C8 168°; C6-N7-C8-C9 77°; hydrogen bond O3-H···N18 2.21 Å | 0.5 |
| 3 | H19-O1-B2-O3 0°; O1-B2-O3-H20 180°; O1-B2-C4-C5 0°; C5-C6-N7-C8 167°; C6-N7-C8-C9 -177°; hydrogen bond O3-H···N18 2.20 Å | 2.8 |
| 4 | H19-O1-B2-O3 0°; O1-B2-O3-H20 -180°; O1-B2-C4-C5 0°; C5-C6-N7-C8 166°; C6-N7-C8-C9 -170°; hydrogen bond O3-H···N18 2.21 Å | 3.3 |
| 5 | H19-O1-B2-O3 0°; O1-B2-O3-H20 180°; O1-B2-C4-C5 0°; C5-C6-N7-C8 -23°; C6-N7-C8-C9 -76°; hydrogen bond O3-H···N18 2.22 Å | 3.4 |

OB(O)c1cc(O)ccc1C(F)(F)F

| conformer | shape | energy above the lowest (kJ/mol) |
| --- | --- | --- |
| 1 | H15-O1-B2-O3 0°; O1-B2-O3-H16 -179°; O1-B2-C4-C5 29°; C5-C6-O7-H18 0°; C9-C10-C11-F12 -6° | 0.0 |
| 2 | H15-O1-B2-O3 177°; O1-B2-O3-H16 -4°; O1-B2-C4-C5 -55°; C5-C6-O7-H18 -180°; C9-C10-C11-F12 141° | 11.9 |
| 3 | H15-O1-B2-O3 179°; O1-B2-O3-H16 -177°; O1-B2-C4-C5 -131°; C5-C6-O7-H18 179°; C9-C10-C11-F12 -11° | 12.8 |
| 4 | H15-O1-B2-O3 1°; O1-B2-O3-H16 5°; O1-B2-C4-C5 39°; C5-C6-O7-H18 -179°; C9-C10-C11-F12 -138° | 23.1 |

OB(O)c1cc(OC(F)(F)F)c2[nH]cc(/C=C/c3ncco3)c2c1

| conformer | shape | energy above the lowest (kJ/mol) |
| --- | --- | --- |
| 1 | H25-O1-B2-O3 1°; O1-B2-O3-H26 -178°; O1-B2-C4-C5 -176°; C5-C6-O7-C8 -86°; C6-O7-C8-F9 -59° | 0.0 |
| 2 | H25-O1-B2-O3 0°; O1-B2-O3-H26 180°; O1-B2-C4-C5 179°; C5-C6-O7-C8 -7°; C6-O7-C8-F9 -58° | 2.6 |
| 3 | H25-O1-B2-O3 180°; O1-B2-O3-H26 0°; O1-B2-C4-C5 179°; C5-C6-O7-C8 -15°; C6-O7-C8-F9 -174° | 4.4 |
| 4 | H25-O1-B2-O3 0°; O1-B2-O3-H26 -179°; O1-B2-C4-C5 3°; C5-C6-O7-C8 7°; C6-O7-C8-F9 177° | 5.5 |
| 5 | H25-O1-B2-O3 -174°; O1-B2-O3-H26 -174°; O1-B2-C4-C5 -153°; C5-C6-O7-C8 91°; C6-O7-C8-F9 -60° | 16.4 |